Calculated enthalpies of homolysis (isolated molecules, 298.15 K, ±2 kJ/mol)

**O=[N+]([O-])c1cc(CO)on1**

| bond | radicals formed | enthalpy of homolysis (kJ/mol) |
| --- | --- | --- |
| C-N | O=[N+][O-] + OCc1c[c]no1 | 287 |
| C-O | [CH2]c1cc([N+](=O)[O-])no1 + [OH] | 333 |
| C-H | O=[N+]([O-])c1cc([CH]O)on1 + [H] | 348 |
| O-H | [O]Cc1cc([N+](=O)[O-])no1 + [H] | 445 |
| C-C | O=[N+]([O-])c1c[c]on1 + [CH2]O | 451 |
| C-H | O=[N+]([O-])c1[c]c(CO)on1 + [H] | 520 |

**CC(C)C1CC(CO)C(=O)O1**

| bond | radicals formed | enthalpy of homolysis (kJ/mol) |
| --- | --- | --- |
| C-C | CC(C)C1C[CH]C(=O)O1 + [CH2]O | 352 |
| C-C | C[CH]C + O=C1O[CH]CC1CO | 373 |
| C-C | [CH3] + C[CH]C1CC(CO)C(=O)O1 | 375 |
| C-H | CC(C)C1C[C](CO)C(=O)O1 + [H] | 392 |
| C-H | CC(C)C1CC([CH]O)C(=O)O1 + [H] | 400 |
| C-O | [CH2]C1CC(C(C)C)OC1=O + [OH] | 405 |
| C-H | CC(C)[C]1CC(CO)C(=O)O1 + [H] | 405 |
| C-H | C[C](C)C1CC(CO)C(=O)O1 + [H] | 410 |
| C-H | CC(C)C1[CH]C(CO)C(=O)O1 + [H] | 418 |
| C-H | [CH2]C(C)C1CC(CO)C(=O)O1 + [H] | 430 |
| O-H | CC(C)C1CC(C[O])C(=O)O1 + [H] | 450 |

**CCc1nc(CO)cs1**

| bond | radicals formed | enthalpy of homolysis (kJ/mol) |
| --- | --- | --- |
| C-C | [CH3] + [CH2]c1nc(CO)cs1 | 322 |
| C-H | CCc1nc([CH]O)cs1 + [H] | 342 |
| C-O | [CH2]c1csc(CC)n1 + [OH] | 345 |
| C-H | C[CH]c1nc(CO)cs1 + [H] | 358 |
| C-H | [CH2]Cc1nc(CO)cs1 + [H] | 428 |
| C-C | CCc1n[c]cs1 + [CH2]O | 431 |
| C-C | [CH2]C + OCc1cs[c]n1 | 435 |
| O-H | CCc1nc(C[O])cs1 + [H] | 442 |
| C-H | CCc1nc(CO)[c]s1 + [H] | 497 |

**Fc1ccc2c(F)c[nH]c2c1**

| bond | radicals formed | enthalpy of homolysis (kJ/mol) |
| --- | --- | --- |
| N-H | FC1=C[N]c2cc(F)ccc21 + [H] | 367 |
| C-H | Fc1c[c]c2c(F)c[nH]c2c1 + [H] | 478 |
| C-H | Fc1[c]cc2c(F)c[nH]c2c1 + [H] | 484 |
| C-H | Fc1[c]c2[nH]cc(F)c2cc1 + [H] | 488 |
| C-H | Fc1ccc2c(F)[c][nH]c2c1 + [H] | 507 |
| C-F | [F] + Fc1c[nH]c2c[c]ccc12 | 529 |
| C-F | Fc1ccc2[c]c[nH]c2c1 + [F] | 533 |